## Computed bonds broken and formed (isolated molecules, 298.15 K, bond dissociation enthalpies in kcal/mol, from a machine-learned potential, ±0.5 kcal/mol)

Nc1cocn1 + ClCl -> Cl + Nc1ncoc1Cl; broken H-C in Nc1cocn1 117.5, Cl-Cl in ClCl 57.8; formed H-Cl in Cl 103.0, C-Cl in Nc1ncoc1Cl 98.2; ΔH 175.3 - 201.2 = -25.9 kcal/mol

Nc1nc(Br)co1 + O -> Nc1nc(O)co1 + Br; broken C-Br in Nc1nc(Br)co1 85.5, O-H in O 118.6; formed C-O in Nc1nc(O)co1 117.9, Br-H in Br 87.2; ΔH 204.1 - 205.1 = -1.0 kcal/mol

Nc1nc(C2CC2)co1 + OO -> Oc1nc(C2CC2)co1 + NO; broken C-N in Nc1nc(C2CC2)co1 114.8, O-O in OO 50.1; formed C-O in Oc1nc(C2CC2)co1 120.0, N-O in NO 63.6; ΔH 164.9 - 183.6 = -18.7 kcal/mol

Nc1nc(C=O)co1 + O -> Nc1nc(O)co1 + C=O; broken C-C in Nc1nc(C=O)co1 104.7, O-H in O 118.6; formed C-O in Nc1nc(O)co1 117.9, C-H in C=O 88.1; ΔH 223.3 - 206.0 = 17.3 kcal/mol